# Isomers (calculated, gas phase, 298.15 K)

## C10H11NO (±0.9 kJ/mol)

isomer: ΔH relative to the lowest isomer listed (kJ/mol)
- NC(=O)C/C=C\c1ccccc1: 7
- NC(=O)C/C=C/c1ccccc1: 0

## C11H13F3N2O (±3 kJ/mol)

- CN(C)C/C(=N\O)c1ccc(C(F)(F)F)cc1: 260
- N=C(CCN)OCc1ccc(C(F)(F)F)cc1: 100
- CN[C@@H]1Cc2ccc(COC(F)(F)F)cc2N1: 92
- CN(C)CNC(=O)c1cccc(C(F)(F)F)c1: 67
- CN(C)CC(=O)Nc1cccc(C(F)(F)F)c1: 61
- CN(Cc1ccc(C(F)(F)F)cc1)C(=O)CN: 59
- CN(CC(F)(F)F)C(=O)Cc1ccc(N)cc1: 34
- Cc1ccc(CNC(=O)[C@@H](N)C(F)(F)F)cc1: 19
- C[C@@H](N)C(=O)NCc1ccc(C(F)(F)F)cc1: 13
- CC(=O)NC[C@@H](N)c1ccc(C(F)(F)F)cc1: 13
- CCc1c(CN)cc(C(F)(F)F)cc1C(N)=O: 9
- CC(=O)N[C@@H](N)Cc1ccc(C(F)(F)F)cc1: 0

## C13H12N2O (±1.1 kJ/mol)

- C(=C/[C@@H]1CCc2cnoc21)/c1ccccn1: 6
- C(=C\[C@@H]1CCc2cnoc21)/c1ccccn1: 0

## C10H8O2S (±1 kJ/mol)

- C#C[C@@H](O)/C=C\C(=O)c1cccs1: 1
- C#C[C@@H](O)/C=C/C(=O)c1cccs1: 0